# Vibrations (computed, gas phase, harmonic)

## C=C[C@@H](OC(=O)CCC)P(C)C, C9H17O2P

Frequencies (harmonic, cm-1): 29, 46, 55, 66, 89, 128, 137, 174, 186, 194, 214, 234, 253, 286, 292, 323, 356, 400, 465, 552, 589, 637, 666, 691, 731, 769, 807, 837, 885, 886, 905, 908, 938, 942, 959, 975, 1014, 1022, 1073, 1108, 1124, 1136, 1215, 1236, 1259, 1306, 1314, 1319, 1329, 1351, 1382, 1408, 1420, 1449, 1461, 1468, 1469, 1478, 1482, 1492, 1508, 1517, 1690, 1792, 3030, 3035, 3036, 3045, 3056, 3070, 3089, 3098, 3115, 3117, 3124, 3124, 3133, 3134, 3157, 3169, 3254
Zero-point energy: 647 kJ/mol
Entropy at 298.15 K (vibrations below 60 cm^-1 counted as 60): 521.2 J/(mol K)
Rotational constants (GHz): 1.147, 0.525, 0.429

## CSCC(=O)c1cccc(CO)c1, C10H12O2S

Frequencies (harmonic, cm-1): 28, 38, 48, 72, 126, 141, 156, 172, 206, 273, 288, 329, 381, 414, 432, 460, 493, 582, 600, 668, 702, 719, 740, 782, 829, 883, 904, 924, 951, 983, 1000, 1006, 1010, 1016, 1064, 1073, 1118, 1158, 1183, 1214, 1222, 1241, 1296, 1331, 1346, 1364, 1380, 1420, 1464, 1469, 1473, 1489, 1511, 1522, 1633, 1654, 1728, 3022, 3048, 3078, 3086, 3141, 3144, 3150, 3170, 3196, 3206, 3214, 3829
Zero-point energy: 526 kJ/mol
Entropy at 298.15 K (vibrations below 60 cm^-1 counted as 60): 488.6 J/(mol K)
Rotational constants (GHz): 1.005, 0.469, 0.349

## OCC[C@@H](Br)CCl, C4H8BrClO

Frequencies (harmonic, cm-1): 49, 108, 117, 192, 199, 239, 255, 356, 369, 523, 629, 753, 841, 866, 958, 1051, 1077, 1104, 1129, 1168, 1191, 1258, 1267, 1303, 1328, 1348, 1415, 1458, 1470, 1492, 1530, 3024, 3045, 3068, 3098, 3099, 3140, 3171, 3866
Zero-point energy: 314 kJ/mol
Entropy at 298.15 K (vibrations below 60 cm^-1 counted as 60): 398.3 J/(mol K)
Rotational constants (GHz): 1.446, 0.927, 0.609

## CC(C)c1ccc(C#N)nn1, C8H9N3

Frequencies (harmonic, cm-1): 36, 69, 132, 174, 218, 230, 266, 298, 305, 370, 432, 512, 513, 558, 591, 649, 698, 801, 824, 866, 914, 937, 980, 1000, 1059, 1081, 1118, 1139, 1164, 1189, 1238, 1254, 1328, 1347, 1401, 1410, 1419, 1452, 1493, 1500, 1509, 1522, 1592, 1622, 2291, 3040, 3041, 3043, 3117, 3119, 3129, 3133, 3199, 3218
Zero-point energy: 416 kJ/mol
Entropy at 298.15 K (vibrations below 60 cm^-1 counted as 60): 417.0 J/(mol K)
Rotational constants (GHz): 3.312, 0.585, 0.557

## N[C@@H]1CCN([N+](=O)[O-])C1, C4H9N3O2

Frequencies (harmonic, cm-1): 64, 120, 186, 203, 249, 289, 371, 396, 475, 602, 694, 760, 788, 833, 862, 888, 900, 947, 1003, 1032, 1040, 1131, 1152, 1196, 1205, 1248, 1257, 1283, 1334, 1345, 1362, 1390, 1406, 1410, 1493, 1514, 1528, 1580, 1663, 3022, 3053, 3067, 3088, 3117, 3121, 3144, 3506, 3592
Zero-point energy: 394 kJ/mol
Entropy at 298.15 K (vibrations below 60 cm^-1 counted as 60): 375.6 J/(mol K)
Rotational constants (GHz): 3.486, 1.181, 1.005